## Conformers of C[C@@H](CCCc1ccccc1)S(C)(=O)=O, calculated (gas phase, atoms numbered as in the SMILES, hydrogens last, machine-learned potential, ±0.4 kJ/mol)

conformer: shape, ΔE (kJ/mol)
- 1: C1-C2-C3-C4 -70°; C2-C3-C4-C5 179°; C3-C4-C5-C6 -62°; C4-C5-C6-C7 -71°; C1-C2-S12-C13 -67°, 0.0
- 2: C1-C2-C3-C4 -64°; C2-C3-C4-C5 -174°; C3-C4-C5-C6 62°; C4-C5-C6-C7 72°; C1-C2-S12-C13 173°, 0.1
- 3: C1-C2-C3-C4 -163°; C2-C3-C4-C5 73°; C3-C4-C5-C6 -65°; C4-C5-C6-C7 -59°; C1-C2-S12-C13 67°, 1.7
- 4: C1-C2-C3-C4 -66°; C2-C3-C4-C5 -176°; C3-C4-C5-C6 -179°; C4-C5-C6-C7 89°; C1-C2-S12-C13 62°, 2.6
- 5: C1-C2-C3-C4 -66°; C2-C3-C4-C5 -175°; C3-C4-C5-C6 -179°; C4-C5-C6-C7 90°; C1-C2-S12-C13 -64°, 2.7